## Isomers, calculated (gas phase, 298.15 K)

### C17H20N4O2 (±1.4 kJ/mol)

isomer: ΔH relative to the lowest isomer listed (kJ/mol)
CNc1occ2c(C#C[C@@H]3CCCN3)c(CN/C=N\O)ccc12: 0.0
CNc1occ2c(C#C[C@@H]3CCCN3)c(CN/C=N/O)ccc12: 11.7

### C6H7F3O (±1.9 kJ/mol)

C=C(C)/C=C/OC(F)(F)F: 0.0
OC/C=C/C=C/C(F)(F)F: 15.0
C=CC/C=C\OC(F)(F)F: 28.4
C=C/C=C/OCC(F)(F)F: 45.0
FC(F)(F)O[C@@]12CC[C@@H]1C2: 73.5
OCCC1=C[C@@H]1C(F)(F)F: 129.4

### C9H19NSSi (±0.9 kJ/mol)

C[Si](C)(C)[C@@]12NCC[C@@H]1CCS2: 0.0
C[Si](C)(C)[C@@]12NCC[C@H]1CCS2: 62.4

### C10H16 (±1.9 kJ/mol)

C=C[C@@H]1CCCC[C@H]1C=C: 0.0
C=CCC[C@@H](C=C)C(=C)C: 75.3
C=CCC[C@@H](C=C)C1CC1: 110.4

### C6H9ClN2 (±1.7 kJ/mol)

CC(C)c1nc(Cl)c[nH]1: 0.0
CCc1cc(CCl)n[nH]1: 46.3
CCc1cc(CCl)[nH]n1: 49.3
N#CN1CCC(Cl)CC1: 51.7
C=C(C)C[C@@](N)(Cl)C#N: 88.2

### C11H21ClN4O2Si (±1.2 kJ/mol)

CC(C)(C[N+](=O)[O-])[C@@]1(Cl)NCN[C@@]1(C#N)[Si](C)(C)C: 0.0
CC(C)(C[N+](=O)[O-])[C@@]1(Cl)NCN[C@]1(C#N)[Si](C)(C)C: 7.2

### C16H29NO3 (±4 kJ/mol)

CCO[C@@H]1C[C@H]2CC[C@@H](C)CO[C@@H]2CC[C@H]1C(=O)CN: 0.0
CC[C@@H]1CN[C@H]([C@@H](O)O/C=C/[C@@H]2COC[C@H]2C(C)C)C1: 41.1

### C8H13BN6O4S (±1.3 kJ/mol)

C[C@@H]1[C@@H](/N=N/c2ncnnc2B(O)O)C[C@H]1S(N)(=O)=O: 0.0
C[C@@H]1[C@@H](/N=N/c2ncnnc2B(O)O)C[C@@H]1S(N)(=O)=O: 3.6
C[C@@H]1[C@@H](/N=N\c2ncnnc2B(O)O)C[C@@H]1S(N)(=O)=O: 30.3
C[C@@H]1[C@@H](/N=N\c2ncnnc2B(O)O)C[C@H]1S(N)(=O)=O: 38.7